**Conformers (computed, gas phase, atoms numbered as in the SMILES, hydrogens last, ±0.1 kcal/mol)**

**CCO[C@H]1NCC[C@H]2CCCN(C=O)[C@@H]21**

conformer: shape | relative energy (kcal/mol)
- 1: C1-C2-O3-C4 -179°; C2-O3-C4-N5 74°; C11-N12-C13-O14 -8°; O3 on C4 equatorial; C9 on C8 equatorial; N12 on C15 equatorial | 0.00
- 2: C1-C2-O3-C4 85°; C2-O3-C4-N5 78°; C11-N12-C13-O14 -8°; O3 on C4 equatorial; C9 on C8 equatorial; N12 on C15 equatorial | 0.71
- 3: C1-C2-O3-C4 170°; C2-O3-C4-N5 77°; C11-N12-C13-O14 -8°; O3 on C4 equatorial; C9 on C8 equatorial; N12 on C15 equatorial | 1.51
- 4: C1-C2-O3-C4 -71°; C2-O3-C4-N5 96°; C11-N12-C13-O14 -8°; O3 on C4 equatorial; C9 on C8 equatorial; N12 on C15 equatorial | 1.92

**CCO[C@H]1NCC[C@@H]2CCCN(C=O)[C@H]21**

- 1: C1-C2-O3-C4 175°; C2-O3-C4-N5 72°; C11-N12-C13-O14 3°; O3 on C4 axial; C9 on C8 equatorial; N12 on C15 equatorial | 0.00
- 2: C1-C2-O3-C4 -177°; C2-O3-C4-N5 71°; C11-N12-C13-O14 -176°; O3 on C4 axial; C9 on C8 equatorial; N12 on C15 equatorial | 1.43
- 3: C1-C2-O3-C4 80°; C2-O3-C4-N5 68°; C11-N12-C13-O14 3°; O3 on C4 axial; C9 on C8 equatorial; N12 on C15 equatorial | 1.51
- 4: C1-C2-O3-C4 -69°; C2-O3-C4-N5 96°; C11-N12-C13-O14 -164°; O3 on C4 axial; C9 on C8 equatorial; N12 on C15 equatorial | 2.51

**CCO[C@H]1NCC[C@@H]2CCCN(C=O)[C@@H]21**

- 1: C1-C2-O3-C4 85°; C2-O3-C4-N5 82°; C11-N12-C13-O14 5°; O3 on C4 equatorial; C9 on C8 axial; N12 on C15 equatorial | 0.00
- 2: C1-C2-O3-C4 85°; C2-O3-C4-N5 74°; C11-N12-C13-O14 175°; O3 on C4 equatorial; C9 on C8 axial; N12 on C15 equatorial | 1.57
- 3: C1-C2-O3-C4 -104°; C2-O3-C4-N5 64°; C11-N12-C13-O14 -177°; O3 on C4 axial; C9 on C8 equatorial; N12 on C15 axial; hydrogen bond N5-H···O14 2.10 Å | 2.14
- 4: C1-C2-O3-C4 178°; C2-O3-C4-N5 158°; C11-N12-C13-O14 -178° | 2.76
- 5: C1-C2-O3-C4 -81°; C2-O3-C4-N5 159°; C11-N12-C13-O14 -177° | 3.70

**CCO[C@H]1NCCC[C@H]1N(C)C(=O)C1CCCCC1**

- 1: C1-C2-O3-C4 -75°; C2-O3-C4-N5 120°; C8-C9-N10-C11 34°; C9-N10-C12-O13 177°; N10-C12-C14-C15 92°; O3 on C4 axial; N10 on C9 equatorial; C12 on C14 equatorial | 0.00
- 2: C1-C2-O3-C4 174°; C2-O3-C4-N5 69°; C8-C9-N10-C11 34°; C9-N10-C12-O13 -4°; N10-C12-C14-C15 -54°; O3 on C4 axial; N10 on C9 equatorial; C12 on C14 equatorial | 1.92
- 3: C1-C2-O3-C4 85°; C2-O3-C4-N5 72°; C8-C9-N10-C11 40°; C9-N10-C12-O13 176°; N10-C12-C14-C15 -151° | 6.91